# Geometry, calculated (isolated molecules, Å, at the energy minimum)

## C=C/C=C(/O)C(=O)C(F)F, C6H6F2O2

Rotational constants (GHz): 1.539, 1.191, 0.764

16
C=C/C=C(/O)C(=O)C(F)F
H 1.6272 -1.5346 -0.0689
O 0.9170 -1.0436 2.1935
C 0.4848 -0.3357 -1.4314
H -0.2818 0.4080 -1.5637
H 1.8819 -1.5783 -2.4216
H -2.2112 1.9692 1.1194
C 0.3675 -0.4373 1.1106
C 0.8414 -0.7877 -0.1085
H 0.8471 -0.4964 -3.5068
F -2.2080 0.5859 -0.3164
C -1.5134 1.3694 0.5403
H 0.4691 -0.6733 2.9685
O -0.9232 0.6697 2.6875
F -0.7227 2.1914 -0.1880
C 1.1056 -0.8306 -2.5137
C -0.6813 0.5240 1.4990

## C=C/C=C(\O)C(=O)C=C, C7H8O2

Rotational constants (GHz): 3.202, 0.912, 0.710

17
C=C/C=C(\O)C(=O)C=C
H 2.5226 -0.3800 1.5527
C 1.8490 0.4651 1.5084
H -1.6391 1.0278 -0.5610
C 0.6907 0.3342 0.6543
H 0.0043 1.1651 0.6011
H -2.8714 -0.9681 -2.5262
C -2.7743 -0.0507 -1.9631
H 1.4416 2.4249 2.1891
C 2.1044 1.5703 2.2235
O -0.8206 -2.0194 -1.5639
H -3.5196 0.7191 -2.0945
C -0.7375 -0.9520 -0.9675
C 0.4294 -0.7714 -0.0755
H 0.8406 -2.4822 -0.6544
O 1.2493 -1.8408 -0.0491
C -1.7476 0.1159 -1.1271
H 2.9780 1.6421 2.8533

## C=C/C=C(\O)C(=O)CCl, C6H7ClO2

Rotational constants (GHz): 1.745, 0.910, 0.638

16
C=C/C=C(\O)C(=O)CCl
H -1.7236 -0.1661 2.1576
H -0.2472 2.5666 0.5482
H 1.6221 2.1469 -1.8544
C -0.7458 -1.5581 0.6912
H 1.1471 3.7537 -1.0744
Cl 1.6815 -2.5675 0.0607
H -0.4838 -3.4163 -0.2921
C 0.1683 0.5834 -0.2049
O -1.2663 0.5344 1.6677
C 1.0646 2.6776 -1.0941
C -0.5805 -0.0938 0.6897
C 0.3017 2.0215 -0.2079
H 0.7124 0.0174 -0.9474
C -0.0501 -2.4240 -0.3342
O -1.4735 -2.0618 1.5304
H -0.1270 -2.0137 -1.3359

## C=C/C=C(/O)C(=O)CN, C6H9NO2

Rotational constants (GHz): 2.183, 1.120, 0.747

18
C=C/C=C(/O)C(=O)CN
C 1.0978 0.4050 2.9826
C 0.6588 0.2808 1.7206
H 0.9336 -0.3967 -3.3000
C 0.6199 0.3607 -1.4505
N 0.9220 0.5121 -2.8556
O -2.4237 -1.1627 0.2263
H 0.5123 0.0424 3.8165
C -0.6130 -0.3351 1.4182
H 0.1756 1.0213 -3.3107
H 1.4026 -0.2318 -0.9754
H 1.2793 0.6599 0.9242
O -1.4644 -0.6042 -2.0690
C -1.2049 -0.5715 0.2261
C -0.7214 -0.2866 -1.1531
H 2.0477 0.8686 3.2009
H -1.1902 -0.6592 2.2775
H 0.6377 1.3405 -0.9699
H -2.6697 -1.2435 -0.7087

## C=C/C=C(\O)C(=O)c1ccco1, C9H8O3

Rotational constants (GHz): 1.568, 0.621, 0.445

20
C=C/C=C(\O)C(=O)c1ccco1
H 2.9036 2.4084 0.2165
H 0.9682 0.8386 0.2607
C 1.0721 0.7130 -0.8041
O -0.5671 -0.1082 1.4939
C -1.1469 -0.3317 2.6960
H 2.1954 1.3003 -2.5594
C -0.8732 -0.9058 -0.8298
C 2.1166 1.4395 -1.4896
H -2.8701 -2.2951 0.7311
O -1.5320 -1.6217 -1.5808
C -1.2229 -0.8924 0.5906
H -0.4003 -0.9497 -2.9815
H -2.7780 -1.5925 3.3886
C 2.9668 2.2583 -0.8531
C 0.2202 -0.1176 -1.4420
H 3.7392 2.7904 -1.3876
C -2.2056 -1.6030 1.2156
C -2.1543 -1.2368 2.5889
O 0.3055 -0.3142 -2.7759
H -0.7374 0.2200 3.5218